**Electron affinities of radicals (calculated, gas phase, 298.15 K, ±0.5 kcal/mol)**

radical                        anion                           electron affinity (kcal/mol)
[CH2]S(=O)(=O)c1cnc(C2CC2)nc1  [CH2-]S(=O)(=O)c1cnc(C2CC2)nc1  62.1
CON1C(=O)[CH]C(=O)NC1=O        COn1c(=O)[cH-]c(=O)[nH]c1=O     80.9
CON1C(=O)CC(=O)[N]C1=O         CON1C(=O)CC(=O)[N-]C1=O         100.7
[NH]C1CCC(N)CC1                [NH-]C1CCC(N)CC1                21.7